Reaction thermochemistry, computed (gas phase, 298.15 K, from a machine-learned potential, ±0.8 kcal/mol)

reaction,reaction enthalpy (kcal/mol),ΔG (kcal/mol)
CC(C)(C)C1CCCC(c2ccccc2)N1 + O[N+](=O)[O-] -> CC(C)(C)C1CCCC(c2ccccc2[N+](=O)[O-])N1 + O,-28.1,-26.3
CC(C)(C)C1CCCC(c2ccccc2)N1 + ClCl -> CC(C)(CCl)C1CCCC(c2ccccc2)N1 + Cl,-29.2,-28.3
CC(C)(C)C1CCCC(c2ccccc2)N1 + C -> CC(C)C + CC1CCCC(c2ccccc2)N1,2.7,0.4
CC(C)(C)C1CCCC(c2ccccc2)N1 + ClCl -> CC(C)(C)C1CCCC(c2ccc(Cl)cc2)N1 + Cl,-27.6,-26.9
CC(C)(C)C1CCCC(c2ccccc2)N1 + O[N+](=O)[O-] -> CC(C)(C)C1CCCC(c2cccc([N+](=O)[O-])c2)N1 + O,-28.6,-26.4
CC(C)(C)C1CCCC(c2ccccc2)N1 + ClCl -> CC(C)(C)C1CCC(Cl)C(c2ccccc2)N1 + Cl,-29.9,-29.0
CC(C)(C)C1CCCC(c2ccccc2)N1 + ClCl -> CC(C)(C)C1CCCC(c2ccccc2Cl)N1 + Cl,-29.6,-28.7
C#CCCOC(=S)CNC(C)=O + O -> C#CCCOC(=S)CN + CC(=O)O,6.0,4.5
C#CCCOC(=S)CNC(C)=O + ClCl -> C#CCCOC(=S)C(Cl)NC(C)=O + Cl,-28.6,-28.0
C#CCCOC(=S)CNC(C)=O + ClCl -> C#CCC(Cl)OC(=S)CNC(C)=O + Cl,-29.3,-28.6
C#CCCOC(=S)CNC(C)=O + [H][H] -> C=CCCOC(=S)CNC(C)=O,-40.8,-31.4
C#CCCOC(=S)CNC(C)=O + C -> C#CCCOC(=S)CNC=O + CC,8.6,7.9
COC(=O)CCCOS(=O)(=O)O + ClCl -> COC(=O)CC(Cl)COS(=O)(=O)O + Cl,-21.6,-22.8
COC(=O)CCCOS(=O)(=O)O + ClCl -> O=C(CCCOS(=O)(=O)O)OCCl + Cl,-24.2,-23.9
COC(=O)CCCOS(=O)(=O)O + O -> COC(=O)CCCO + O=S(=O)(O)O,10.9,8.1
COC(=O)CCCOS(=O)(=O)O + C -> CCCC(=O)OC + COS(=O)(=O)O,12.1,7.5
COC(=O)CCCOS(=O)(=O)O + C -> CCC(=O)OC + CCOS(=O)(=O)O,8.6,3.6
COC(=O)CCCOS(=O)(=O)O + O -> CO + O=C(O)CCCOS(=O)(=O)O,6.5,4.9